**Conformers (calculated, gas phase, atoms numbered as in the SMILES, hydrogens last, ±0.1 kcal/mol)**

C[S@](=O)C[C@H](F)CCl

| conformer | shape | relative energy (kcal/mol) |
| --- | --- | --- |
| 1 | C1-S2-C4-C5 169°; S2-C4-C5-F6 -178°; C4-C5-C7-Cl8 52° | 0.00 |
| 2 | C1-S2-C4-C5 69°; S2-C4-C5-F6 -82°; C4-C5-C7-Cl8 -69° | 0.31 |
| 3 | C1-S2-C4-C5 -176°; S2-C4-C5-F6 67°; C4-C5-C7-Cl8 -169° | 1.14 |
| 4 | C1-S2-C4-C5 69°; S2-C4-C5-F6 -162°; C4-C5-C7-Cl8 -177° | 1.50 |
| 5 | C1-S2-C4-C5 -82°; S2-C4-C5-F6 65°; C4-C5-C7-Cl8 -65° | 1.67 |

C[S@](=O)C[C@@H](F)CCl

| conformer | shape | relative energy (kcal/mol) |
| --- | --- | --- |
| 1 | C1-S2-C4-C5 173°; S2-C4-C5-F6 71°; C4-C5-C7-Cl8 -53° | 0.00 |
| 2 | C1-S2-C4-C5 172°; S2-C4-C5-F6 156°; C4-C5-C7-Cl8 -60° | 0.27 |
| 3 | C1-S2-C4-C5 179°; S2-C4-C5-F6 162°; C4-C5-C7-Cl8 175° | 0.64 |
| 4 | C1-S2-C4-C5 102°; S2-C4-C5-F6 168°; C4-C5-C7-Cl8 -53° | 0.92 |
| 5 | C1-S2-C4-C5 -81°; S2-C4-C5-F6 72°; C4-C5-C7-Cl8 70° | 1.16 |

C[S@](=O)C[C@H](F)c1ccc(C(F)(F)F)cc1

| conformer | shape | relative energy (kcal/mol) |
| --- | --- | --- |
| 1 | C1-S2-C4-C5 167°; S2-C4-C5-F6 -177°; C4-C5-C7-C8 -93°; C9-C10-C11-F12 -30° | 0.00 |
| 2 | C1-S2-C4-C5 65°; S2-C4-C5-F6 -86°; C4-C5-C7-C8 -76°; C9-C10-C11-F12 -172° | 0.06 |
| 3 | C1-S2-C4-C5 65°; S2-C4-C5-F6 -83°; C4-C5-C7-C8 -83°; C9-C10-C11-F12 -152° | 0.07 |
| 4 | C1-S2-C4-C5 -98°; S2-C4-C5-F6 -176°; C4-C5-C7-C8 -99°; C9-C10-C11-F12 -143° | 2.32 |
| 5 | C1-S2-C4-C5 -78°; S2-C4-C5-F6 73°; C4-C5-C7-C8 -66°; C9-C10-C11-F12 31° | 2.36 |